## Computed bonds broken and formed (isolated molecules, 298.15 K, bond dissociation enthalpies in kcal/mol, machine-learned potential, ±0.6 kcal/mol)

Cc1ccccc1Cc1ccccc1 + chlorine, ClCl -> hydrogen chloride, Cl + Cc1ccccc1C(Cl)c1ccccc1
Broken: H-C in Cc1ccccc1Cc1ccccc1 83.8, Cl-Cl in chlorine, ClCl 57.8
Formed: H-Cl in hydrogen chloride, Cl 103.0, C-Cl in Cc1ccccc1C(Cl)c1ccccc1 66.4
ΔH = 141.6 - 169.4 = -27.8 kcal/mol